# Computed electron affinities of radicals (gas phase, 298.15 K, ±0.02 eV)

radical                       anion                          electron affinity (eV)
[O]CCOc1cccc(-c2ccccc2)c1     [O-]CCOc1cccc(-c2ccccc2)c1     2.217
[O]Cc1cccc(OCCO)c1            [O-]Cc1cccc(OCCO)c1            2.319
[O]CCOc1cccc(C2CC2)c1         [O-]CCOc1cccc(C2CC2)c1         2.451
[O]c1cccc(OC[N+](=O)[O-])c1   O=[N+]([O-])COc1cccc([O-])c1   2.664
[O]CCOc1cccc(CO)c1            [O-]CCOc1cccc(CO)c1            2.682
O=[N+]([O-])COc1cccc([S])c1   O=[N+]([O-])COc1cccc([S-])c1   2.686
[O]CCOc1cccc([N+](=O)[O-])c1  O=[N+]([O-])c1cccc(OCC[O-])c1  2.707
O=[N+]([O-])c1cccc(OC[S])c1   O=[N+]([O-])c1cccc(OC[S-])c1   2.900